# Bond lengths and angles of COC(=O)/C=C/CC(=O)OC (calculated, isolated molecules, atoms numbered as in the SMILES, hydrogens last)

bond	length (Å)
C1-O2	1.431
O2-C3	1.344
C3=O4	1.206
C3-C5	1.478
C5=C6	1.333
C6-C7	1.496
C7-C8	1.511
C8=O9	1.203
C8-O10	1.341
O10-C11	1.433
C1-H12	1.087
C1-H13	1.087
C1-H14	1.084
C5-H15	1.081
C6-H16	1.083
C7-H17	1.086
C7-H18	1.092
C11-H19	1.086
C11-H20	1.083
C11-H21	1.086

angle	value (degrees)
C1-O2-C3	114.3
O2-C3-O4	123.5
O2-C3-C5	110.7
O4-C3-C5	125.8
C3-C5-C6	120.3
C5-C6-C7	123.4
C6-C7-C8	111.7
C7-C8-O9	125.0
C7-C8-O10	111.1
O9-C8-O10	123.9
C8-O10-C11	114.5